# Calculated conformers (gas phase, atoms numbered as in the SMILES, hydrogens last, machine-learned potential, ±0.1 kcal/mol)

## N[C@](O)([SiH3])CO

conformer,shape,energy above the lowest (kcal/mol)
1,H7-N1-C2-O3 49°; N1-C2-O3-H9 76°; N1-C2-C5-O6 -60°; C2-C5-O6-H15 52°; hydrogen bond O3-H···O6 2.22 Å; hydrogen bond O6-H···N1 2.27 Å,0.00
2,H7-N1-C2-O3 -69°; N1-C2-O3-H9 74°; N1-C2-C5-O6 -65°; C2-C5-O6-H15 -173°; hydrogen bond O3-H···O6 2.24 Å,0.15
3,H7-N1-C2-O3 -45°; N1-C2-O3-H9 -68°; N1-C2-C5-O6 64°; C2-C5-O6-H15 -50°,0.17
4,H7-N1-C2-O3 -59°; N1-C2-O3-H9 76°; N1-C2-C5-O6 -64°; C2-C5-O6-H15 93°,0.76
5,H7-N1-C2-O3 -156°; N1-C2-O3-H9 32°; N1-C2-C5-O6 -175°; C2-C5-O6-H15 50°,0.81

15
N[C@](O)([SiH3])CO conformer 1, 0.00 kcal/mol
N -1.173 -0.419 -0.839
C -0.044 -0.247 0.097
O 0.328 -1.529 0.560
Si -0.487 0.759 1.646
C 1.094 0.348 -0.724
O 1.432 -0.545 -1.769
H -1.866 -1.020 -0.410
H -1.620 0.468 -1.041
H 0.818 -1.943 -0.163
H 0.687 0.955 2.517
H -0.996 2.075 1.202
H -1.556 0.043 2.365
H 1.982 0.468 -0.108
H 0.801 1.327 -1.118
H 0.598 -0.740 -2.214

15
N[C@](O)([SiH3])CO conformer 2, 0.15 kcal/mol
N -1.559 0.054 -0.034
C -0.129 0.243 -0.149
O 0.283 1.613 -0.094
Si 0.411 -0.396 -1.853
C 0.538 -0.516 0.984
O 0.109 0.116 2.191
H -1.870 0.279 0.904
H -2.043 0.664 -0.679
H 0.204 1.888 0.827
H 1.828 -0.071 -2.097
H 0.227 -1.859 -1.904
H -0.444 0.251 -2.866
H 1.622 -0.445 0.882
H 0.229 -1.562 0.963
H 0.595 -0.258 2.927

15
N[C@](O)([SiH3])CO conformer 3, 0.17 kcal/mol
N 0.817 0.636 -1.111
C -0.248 0.093 -0.296
O -1.560 0.305 -0.836
Si -0.157 0.782 1.479
C -0.077 -1.418 -0.289
O 1.133 -1.773 0.344
H 0.659 0.399 -2.084
H 0.894 1.642 -1.042
H -1.760 1.244 -0.798
H -1.023 -0.032 2.347
H 1.215 0.851 2.007
H -0.702 2.159 1.395
H -0.117 -1.780 -1.323
H -0.887 -1.884 0.267
H 1.813 -1.224 -0.061

15
N[C@](O)([SiH3])CO conformer 4, 0.76 kcal/mol
N 0.322 0.306 -1.432
C 0.154 -0.221 -0.093
O 1.249 -1.038 0.339
Si -1.373 -1.351 -0.071
C 0.007 0.947 0.871
O 1.201 1.729 0.889
H 1.166 0.868 -1.475
H 0.452 -0.453 -2.088
H 1.973 -0.438 0.555
H -1.494 -2.005 1.243
H -2.582 -0.548 -0.337
H -1.201 -2.360 -1.133
H -0.125 0.567 1.882
H -0.855 1.557 0.599
H 1.105 2.439 0.253

## c1cnc2cnc(OCCS[C@H]3CN[C@@H]4CC[C@@H]43)cc2c1

conformer,shape,energy above the lowest (kcal/mol)
1,N6-C7-O8-C9 -2°; C7-O8-C9-C10 -179°; O8-C9-C10-S11 76°; C9-C10-S11-C12 -69°; C10-S11-C12-C13 96°,0.00
2,N6-C7-O8-C9 -3°; C7-O8-C9-C10 82°; O8-C9-C10-S11 177°; C9-C10-S11-C12 172°; C10-S11-C12-C13 72°,0.10
3,N6-C7-O8-C9 2°; C7-O8-C9-C10 79°; O8-C9-C10-S11 179°; C9-C10-S11-C12 -74°; C10-S11-C12-C13 94°,0.49
4,N6-C7-O8-C9 0°; C7-O8-C9-C10 -81°; O8-C9-C10-S11 -179°; C9-C10-S11-C12 180°; C10-S11-C12-C13 176°,0.56
5,N6-C7-O8-C9 -2°; C7-O8-C9-C10 -169°; O8-C9-C10-S11 61°; C9-C10-S11-C12 56°; C10-S11-C12-C13 157°,0.77

## CC#C/N=C\C=C\Cc1ccccc1

conformer,shape,energy above the lowest (kcal/mol)
1,N4-C5-C6-C7 180°; C6-C7-C8-C9 0°; C7-C8-C9-C10 89°,0.00
2,N4-C5-C6-C7 -180°; C6-C7-C8-C9 -119°; C7-C8-C9-C10 -117°,0.38
3,N4-C5-C6-C7 180°; C6-C7-C8-C9 119°; C7-C8-C9-C10 -65°,0.38
4,N4-C5-C6-C7 179°; C6-C7-C8-C9 -120°; C7-C8-C9-C10 -110°,0.40
5,N4-C5-C6-C7 179°; C6-C7-C8-C9 -121°; C7-C8-C9-C10 -105°,0.43

## O=CC/C=C/CO

conformer,shape,energy above the lowest (kcal/mol)
1,O1-C2-C3-C4 -1°; C2-C3-C4-C5 -125°; C4-C5-C6-O7 -118°; C5-C6-O7-H15 56°,0.00
2,O1-C2-C3-C4 -4°; C2-C3-C4-C5 -127°; C4-C5-C6-O7 121°; C5-C6-O7-H15 -57°,0.30
3,O1-C2-C3-C4 128°; C2-C3-C4-C5 -119°; C4-C5-C6-O7 -121°; C5-C6-O7-H15 57°,0.81
4,O1-C2-C3-C4 -119°; C2-C3-C4-C5 -110°; C4-C5-C6-O7 4°; C5-C6-O7-H15 65°,0.81
5,O1-C2-C3-C4 -121°; C2-C3-C4-C5 -109°; C4-C5-C6-O7 -1°; C5-C6-O7-H15 180°,1.02

15
O=CC/C=C/CO conformer 1, 0.00 kcal/mol
O 0.261 -0.393 -2.813
C -0.224 -1.340 -2.247
C -0.724 -1.320 -0.825
C -0.534 -0.005 -0.144
C 0.118 0.152 1.007
C 0.325 1.481 1.657
O 1.705 1.808 1.758
H -0.339 -2.307 -2.769
H -1.784 -1.598 -0.868
H -0.228 -2.127 -0.281
H -0.948 0.864 -0.643
H 0.563 -0.705 1.504
H -0.043 1.472 2.683
H -0.223 2.252 1.108
H 2.074 1.769 0.874

15
O=CC/C=C/CO conformer 2, 0.30 kcal/mol
O -1.030 2.875 0.043
C -0.996 2.303 1.103
C -0.338 0.965 1.330
C 0.201 0.344 0.084
C -0.096 -0.891 -0.319
C 0.449 -1.503 -1.568
O 1.185 -2.692 -1.301
H -1.453 2.757 2.000
H -1.061 0.311 1.823
H 0.456 1.139 2.065
H 0.851 0.962 -0.524
H -0.752 -1.516 0.278
H 1.061 -0.773 -2.105
H -0.360 -1.813 -2.227
H 1.883 -2.468 -0.683

15
O=CC/C=C/CO conformer 3, 0.81 kcal/mol
O 1.329 1.819 2.616
C 1.373 1.669 1.421
C 1.549 0.335 0.739
C 0.490 0.117 -0.299
C -0.391 -0.884 -0.267
C -1.454 -1.078 -1.298
O -2.756 -1.049 -0.727
H 1.279 2.539 0.744
H 2.534 0.350 0.261
H 1.540 -0.449 1.493
H 0.447 0.829 -1.118
H -0.370 -1.599 0.548
H -1.368 -2.060 -1.759
H -1.352 -0.327 -2.087
H -2.852 -0.213 -0.266

15
O=CC/C=C/CO conformer 4, 0.81 kcal/mol
O 2.150 -2.829 -0.662
C 1.902 -1.651 -0.589
C 1.274 -0.984 0.612
C -0.031 -0.350 0.229
C -0.226 0.965 0.158
C -1.514 1.620 -0.243
O -2.574 0.718 -0.479
H 2.116 -0.976 -1.437
H 1.965 -0.216 0.966
H 1.148 -1.736 1.389
H -0.839 -1.020 -0.044
H 0.583 1.643 0.413
H -1.370 2.163 -1.178
H -1.791 2.362 0.512
H -2.792 0.291 0.352

## O=C(Nc1ccc(CCO)cc1)c1nnn[nH]1

conformer,shape,energy above the lowest (kcal/mol)
1,O1-C2-N3-C4 0°; C2-N3-C4-C5 -2°; C6-C7-C8-C9 -94°; C7-C8-C9-O10 62°; C8-C9-O10-H25 -59°,0.00
2,O1-C2-N3-C4 0°; C2-N3-C4-C5 1°; C6-C7-C8-C9 -88°; C7-C8-C9-O10 -179°; C8-C9-O10-H25 -180°,0.97
3,O1-C2-N3-C4 0°; C2-N3-C4-C5 -1°; C6-C7-C8-C9 -100°; C7-C8-C9-O10 -68°; C8-C9-O10-H25 173°,0.98
4,O1-C2-N3-C4 1°; C2-N3-C4-C5 -2°; C6-C7-C8-C9 -95°; C7-C8-C9-O10 -64°; C8-C9-O10-H25 -71°,1.76

## N#C[C@H]1C[C@H]1/C=C/Oc1ccccc1

conformer,shape,energy above the lowest (kcal/mol)
1,C4-C5-C6-C7 118°; C6-C7-O8-C9 153°; C7-O8-C9-C10 -27°,0.00
2,C4-C5-C6-C7 -6°; C6-C7-O8-C9 -143°; C7-O8-C9-C10 31°,0.38
3,C4-C5-C6-C7 -28°; C6-C7-O8-C9 -10°; C7-O8-C9-C10 -68°,0.60